## Geometry, calculated (isolated molecules, Å, at the energy minimum)

12
C5H6O
H 2.379 0.612 0.847
C -1.476 -0.184 0.315
H -0.545 1.005 -1.153
H 2.391 -1.172 -0.781
H -2.629 -2.034 0.931
O 0.474 1.189 0.631
C -2.092 -1.166 0.640
C -0.741 1.021 -0.078
H 0.601 -0.914 -1.169
C 1.479 -0.621 -0.617
C 1.494 0.363 0.280
H -1.334 1.901 0.154
SMILES: C#CCOC=C

30
C13H13N3O
H 0.409 -1.859 1.839
C 0.076 0.388 -2.773
H -1.763 -0.189 5.877
N -1.835 0.611 1.388
H -0.082 0.339 6.009
O 0.360 -1.782 4.042
C -0.434 -0.906 4.321
C -1.235 -0.036 -2.157
N -1.883 0.662 0.058
C 2.523 1.186 -3.871
H -2.013 0.697 -2.370
H 3.467 1.496 -4.296
C -1.042 -0.266 1.993
C -0.220 -1.169 1.302
C 1.826 2.039 -3.019
H -0.502 -1.331 6.396
H 0.073 2.303 -1.806
H 2.532 -0.731 -4.835
H 0.332 -1.746 -0.682
C 1.998 -0.063 -4.173
C -1.135 -0.166 -0.663
H 2.228 3.014 -2.781
C -0.728 -0.497 5.742
C -0.277 -1.100 -0.066
H -1.546 -0.989 -2.587
N -1.123 -0.182 3.382
H -1.767 0.527 3.694
C 0.780 -0.459 -3.625
C 0.613 1.641 -2.473
H 0.371 -1.432 -3.867
SMILES: CC(=O)Nc1ccc(Cc2ccccc2)nn1

39
C12H23NO3
O 0.616 -0.443 -2.152
H 0.963 -0.801 1.149
H -1.394 -0.527 -2.604
H -3.023 1.457 3.797
H -0.614 -1.058 -0.615
C -0.947 1.503 -2.061
N -0.705 1.381 1.768
H 0.654 -4.463 -0.114
H -2.146 2.190 -0.403
H 1.789 1.534 0.909
C 1.288 -0.406 0.179
C -1.530 2.193 2.479
H -1.796 2.450 4.569
H -0.138 2.225 -2.193
C -0.262 1.720 0.425
C 1.114 1.114 0.159
C -1.957 1.671 3.830
H -0.121 2.803 0.431
C -0.552 0.171 -2.683
O -1.905 3.273 2.056
H -1.783 1.871 -2.660
C 0.441 -1.098 -0.896
H 1.810 -2.666 -1.416
C 2.778 -0.709 0.020
O -0.069 -3.084 -2.142
C 0.504 -3.411 0.121
H 3.010 -1.759 0.189
H -0.336 0.321 -3.741
H -0.526 -3.281 0.454
H 3.108 -0.444 -0.986
H 1.466 1.472 -0.809
C -1.378 1.441 -0.594
H -1.843 0.477 -0.382
H 3.360 -0.122 0.730
C 0.764 -2.573 -1.110
H -0.483 0.476 2.141
H 0.094 -2.530 -2.910
H 1.174 -3.140 0.935
H -1.423 0.771 4.128
SMILES: CC(=O)N[C@@H]1CCCO[C@@H]([C@@H](C)O)[C@@H](C)C1